Computed enthalpies of isomers of C9H15ClO (gas phase, 298.15 K, ±0.9 kJ/mol)

isomer: ΔH relative to the lowest isomer listed (kJ/mol)
CC(C)(C)/C=C\[C@@H](C=O)CCl: 17
CC(C)(C)/C=C/[C@@H](C=O)CCl: 0